**Isomers, computed (isolated molecules, 298.15 K)**

C11H9NO3 (±3 kJ/mol):

{"isomer": "CC(=O)c1cccc2cc(C(=O)O)[nH]c12", "relative_enthalpy_kj_per_mol": 0}
{"isomer": "CC(=O)Oc1cccnc1-c1ccco1", "relative_enthalpy_kj_per_mol": 164}
{"isomer": "COC(=O)c1cc2cccc(C=O)c2[nH]1", "relative_enthalpy_kj_per_mol": 67}
{"isomer": "CC(=O)c1cccc(C(=O)OCC#N)c1", "relative_enthalpy_kj_per_mol": 127}
{"isomer": "O=C(O)c1ccc(Oc2ccccc2)[nH]1", "relative_enthalpy_kj_per_mol": 102}
{"isomer": "CC(=O)Oc1cc2cccc(C=O)c2[nH]1", "relative_enthalpy_kj_per_mol": 78}
{"isomer": "O=C(O)Cc1ncccc1-c1ccco1", "relative_enthalpy_kj_per_mol": 118}
{"isomer": "C#Cc1cccc(NC(=O)CC(=O)O)c1", "relative_enthalpy_kj_per_mol": 171}
{"isomer": "C#CCC(=O)Nc1cccc(C(=O)O)c1", "relative_enthalpy_kj_per_mol": 171}
{"isomer": "COC(=O)c1ncccc1-c1ccco1", "relative_enthalpy_kj_per_mol": 188}
{"isomer": "CC(=O)Oc1cccc2cc(C=O)[nH]c12", "relative_enthalpy_kj_per_mol": 87}
{"isomer": "COC(=O)c1cccc2cc(C=O)[nH]c12", "relative_enthalpy_kj_per_mol": 66}

C10H15ClN6O2 (±1.2 kJ/mol):

{"isomer": "NN[C@@H]1CN[C@@](Cl)(CC(=O)c2nccn2C=O)NC1", "relative_enthalpy_kj_per_mol": 0}
{"isomer": "NN[C@@H]1CN[C@](Cl)(CC(=O)c2nccn2C=O)NC1", "relative_enthalpy_kj_per_mol": 18}

C11H11NS (±2 kJ/mol):

{"isomer": "C[C@H](c1ccccc1)c1nccs1", "relative_enthalpy_kj_per_mol": 34}
{"isomer": "CSc1cc(C)c2ncccc2c1", "relative_enthalpy_kj_per_mol": 11}
{"isomer": "c1nsc2cc3c(cc12)CCCC3", "relative_enthalpy_kj_per_mol": 0}
{"isomer": "C(#C[C@H]1CCCS1)c1ccccn1", "relative_enthalpy_kj_per_mol": 206}